## Computed conformers (gas phase, atoms numbered as in the SMILES, hydrogens last, ±0.004 eV)

### CC(=O)OCC(=O)C[C@H](O)c1ccccc1

| conformer | shape | relative energy (eV) |
| --- | --- | --- |
| 1 | C1-C2-O4-C5 173°; C2-O4-C5-C6 -73°; O4-C5-C6-O7 -5°; C5-C6-C8-C9 115°; C6-C8-C9-O10 65°; hydrogen bond O10-H···O7 2.01 Å | 0.000 |
| 2 | C1-C2-O4-C5 -179°; C2-O4-C5-C6 -80°; O4-C5-C6-O7 179°; C5-C6-C8-C9 -169°; C6-C8-C9-O10 -62°; hydrogen bond O10-H···O7 2.07 Å | 0.014 |
| 3 | C1-C2-O4-C5 172°; C2-O4-C5-C6 -74°; O4-C5-C6-O7 -1°; C5-C6-C8-C9 106°; C6-C8-C9-O10 -62° | 0.027 |
| 4 | C1-C2-O4-C5 -172°; C2-O4-C5-C6 78°; O4-C5-C6-O7 -9°; C5-C6-C8-C9 118°; C6-C8-C9-O10 63°; hydrogen bond O10-H···O7 2.01 Å | 0.029 |

### CC/N=C/C=C/CF

| conformer | shape | relative energy (eV) |
| --- | --- | --- |
| 1 | C1-C2-N3-C4 -121°; N3-C4-C5-C6 179°; C5-C6-C7-F8 -125° | 0.000 |
| 2 | C1-C2-N3-C4 120°; N3-C4-C5-C6 -180°; C5-C6-C7-F8 -125° | 0.000 |
| 3 | C1-C2-N3-C4 120°; N3-C4-C5-C6 0°; C5-C6-C7-F8 0° | 0.084 |
| 4 | C1-C2-N3-C4 178°; N3-C4-C5-C6 2°; C5-C6-C7-F8 0° | 0.168 |

### CC/N=C/C=C\CF

| conformer | shape | relative energy (eV) |
| --- | --- | --- |
| 1 | C1-C2-N3-C4 -119°; N3-C4-C5-C6 -5°; C5-C6-C7-F8 -175° | 0.000 |
| 2 | C1-C2-N3-C4 116°; N3-C4-C5-C6 -9°; C5-C6-C7-F8 -171° | 0.002 |
| 3 | C1-C2-N3-C4 -120°; N3-C4-C5-C6 -178°; C5-C6-C7-F8 -129° | 0.018 |
| 4 | C1-C2-N3-C4 -119°; N3-C4-C5-C6 -180°; C5-C6-C7-F8 4° | 0.034 |